Reaction enthalpies from bond strengths (calculated, gas phase, 298.15 K, bond dissociation enthalpies in kJ/mol, machine-learned potential, ±1.7 kJ/mol)

CC(C)=N + water (O) → methanol (CO) + CC=N
Broken: C-C in CC(C)=N 371.1, O-H in water (O) 496.4
Formed: C-O in methanol (CO) 384.1, C-H in CC=N 397.1
ΔH = 867.5 - 781.2 = 86.3 kJ/mol